**Conformers, calculated (gas phase, atoms numbered as in the SMILES, hydrogens last, ±0.4 kJ/mol)**

ONc1nnc(CCCc2ccccc2)o1:

conformer: shape | ΔE (kJ/mol)
- 1: H17-O1-N2-C3 119°; O1-N2-C3-N4 127°; N5-C6-C7-C8 -112°; C6-C7-C8-C9 63°; C7-C8-C9-C10 66° | 0.0
- 2: H17-O1-N2-C3 119°; O1-N2-C3-N4 127°; N5-C6-C7-C8 112°; C6-C7-C8-C9 -63°; C7-C8-C9-C10 -64° | 0.5
- 3: H17-O1-N2-C3 -16°; O1-N2-C3-N4 -6°; N5-C6-C7-C8 127°; C6-C7-C8-C9 -58°; C7-C8-C9-C10 78°; hydrogen bond O1-H···N4 2.12 Å | 1.2
- 4: H17-O1-N2-C3 103°; O1-N2-C3-N4 -31°; N5-C6-C7-C8 110°; C6-C7-C8-C9 -63°; C7-C8-C9-C10 -65° | 8.7
- 5: H17-O1-N2-C3 102°; O1-N2-C3-N4 148°; N5-C6-C7-C8 88°; C6-C7-C8-C9 85°; C7-C8-C9-C10 -61° | 8.8

ONc1nnc(Oc2nnsn2)[nH]1:

- 1: H14-O1-N2-C3 134°; O1-N2-C3-N4 135°; N5-C6-O7-C8 -173°; C6-O7-C8-N9 179°; hydrogen bond N13-H···N12 2.12 Å | 0.0
- 2: H14-O1-N2-C3 134°; O1-N2-C3-N4 138°; N5-C6-O7-C8 -30°; C6-O7-C8-N9 -59° | 3.5
- 3: H14-O1-N2-C3 135°; O1-N2-C3-N4 136°; N5-C6-O7-C8 23°; C6-O7-C8-N9 64° | 4.0
- 4: H14-O1-N2-C3 -57°; O1-N2-C3-N4 110°; N5-C6-O7-C8 176°; C6-O7-C8-N9 -179°; hydrogen bond N13-H···N12 2.12 Å | 7.6